Relaxed molecules, calculated positions (Å). Atoms in no particular order

atom x y z
H1 -2.173 -0.405 2.292
N2 3.171 -0.219 -1.618
H3 0.123 1.610 -0.482
C4 -1.248 0.044 1.959
C5 1.256 -0.166 -0.497
C6 -1.880 -0.347 -0.413
H7 -1.395 -1.122 -1.007
C8 0.319 0.784 0.207
N9 2.368 0.546 -1.041
H10 0.869 1.209 1.048
H11 -2.150 0.467 -1.089
H12 -2.793 -0.758 0.013
O13 1.119 -1.357 -0.596
H14 -0.568 0.406 2.718
N15 3.940 -0.835 -2.156
C16 -0.959 0.142 0.662

Bonds of each atom but hydrogen, with their lengths:
N2: N9 1.250, N15 1.123
C4: H1 1.081, H14 1.081, C16 1.332
C5: C8 1.509, N9 1.428, O13 1.203
C6: H7 1.090, H11 1.092, H12 1.088, C16 1.498
C8: H3 1.093, C5 1.509, H10 1.091, C16 1.501
N9: N2 1.250, C5 1.428
O13: C5 1.203
N15: N2 1.123
C16: C4 1.332, C6 1.498, C8 1.501

Double bonds: N2=N9, N2=N15, C4=C16, C5=O13

SMILES: C=C(C)CC(=O)N=[N+]=[N-]

Atoms in the order of the SMILES: C4, C16, C6, C8, C5, O13, N9, N2, N15


atom x y z
H1 2.431 -0.042 4.803
H2 0.681 1.037 0.665
C3 -3.108 0.946 -4.426
C4 -2.756 2.251 -4.314
C5 1.440 -1.042 2.209
H6 1.304 -3.117 2.545
S7 2.714 -2.377 4.289
C8 -0.895 1.190 -1.507
H9 1.848 -0.092 2.532
H10 -0.498 2.150 -1.202
C11 -0.579 0.079 -0.811
H12 0.177 -1.983 0.724
H13 3.919 -0.747 5.462
H14 -0.979 -0.879 -1.125
O15 -1.932 2.433 -3.251
C16 1.723 -2.175 2.881
H17 -2.995 3.132 -4.880
C18 3.272 -0.699 4.591
C19 0.275 0.082 0.347
H20 -3.753 0.523 -5.176
C21 0.588 -1.031 1.045
C22 -2.457 0.265 -3.355
H23 3.837 -0.323 3.741
H24 -2.506 -0.785 -3.125
C25 -1.751 1.210 -2.666

Bonds of each atom but hydrogen, with their lengths:
C3: C4 1.356, H20 1.076, C22 1.426
C4: C3 1.356, O15 1.357, H17 1.074
C5: H9 1.083, C16 1.347, C21 1.443
S7: C16 1.734, C18 1.794
C8: H10 1.083, C11 1.349, C25 1.441
C11: C8 1.349, H14 1.085, C19 1.439
O15: C4 1.357, C25 1.368
C16: C5 1.347, H6 1.084, S7 1.734
C18: H1 1.088, S7 1.794, H13 1.086, H23 1.088
C19: H2 1.085, C11 1.439, C21 1.351
C21: C5 1.443, H12 1.085, C19 1.351
C22: C3 1.426, H24 1.076, C25 1.366
C25: C8 1.441, O15 1.368, C22 1.366

Double bonds: C5=C16, C8=C11, C19=C21
Aromatic bonds: C3:C4, C3:C22, C4:O15, O15:C25, C22:C25

C16=C5 E: S7 and C21 on opposite sides
C21=C19 E: C5 and C11 on opposite sides
C11=C8 E: C19 and C25 on opposite sides

SMILES: CS/C=C/C=C/C=C/c1ccco1

Atoms in the order of the SMILES: C18, S7, C16, C5, C21, C19, C11, C8, C25, C22, C3, C4, O15


atom x y z
S1 0.972 1.942 -0.502
H2 1.815 -0.228 2.133
C3 0.445 0.551 0.518
H4 1.029 3.147 1.561
H5 -1.562 -2.276 -1.809
H6 0.317 -0.699 -1.257
H7 -1.838 0.187 -2.118
H8 2.443 -0.294 0.463
H9 -1.925 1.204 -0.668
C10 -2.172 0.223 -1.069
O11 2.055 1.432 -1.381
C12 1.551 -0.358 1.087
C13 1.773 2.850 0.824
H14 -2.990 -2.245 -0.756
C15 0.675 -1.573 0.712
H16 1.173 -2.439 0.285
C17 -1.908 -2.129 -0.776
N18 -1.556 -0.816 -0.259
C19 -0.119 -0.663 -0.245
H20 -0.264 0.913 1.265
H21 0.039 -1.879 1.542
H22 2.229 3.729 0.376
H23 2.540 2.218 1.270
H24 -1.468 -2.903 -0.150
H25 -3.254 0.104 -1.045

Bonds of each atom but hydrogen, with their lengths:
S1: C3 1.804, O11 1.485, C13 1.796
C3: S1 1.804, C12 1.541, C19 1.541, H20 1.092
C10: H7 1.101, H9 1.088, N18 1.454, H25 1.089
O11: S1 1.485
C12: H2 1.087, C3 1.541, H8 1.090, C15 1.544
C13: S1 1.796, H4 1.089, H22 1.087, H23 1.089
C15: C12 1.544, H16 1.086, C19 1.541, H21 1.090
C17: H5 1.099, H14 1.088, N18 1.454, H24 1.088
N18: C10 1.454, C17 1.454, C19 1.445
C19: C3 1.541, H6 1.103, C15 1.541, N18 1.445

Double bond: S1=O11

SMILES: CN(C)[C@@H]1CC[C@H]1[S@@](C)=O

Atoms in the order of the SMILES: C17, N18, C10, C19, C15, C12, C3, S1, C13, O11


atom x y z
H1 -0.645 3.376 -1.028
C2 -0.263 0.256 -0.537
H3 0.259 -0.600 -2.460
C4 -0.449 2.335 -1.203
N5 0.945 -1.418 2.533
O6 -0.542 1.523 -0.113
O7 0.097 -2.534 2.437
C8 0.005 0.259 -1.866
C9 -0.120 1.619 -2.303
C10 -0.300 -0.808 0.495
C11 0.722 -0.606 1.575
H12 1.336 0.284 1.589
H13 0.360 -3.055 3.198
H14 -1.289 -0.862 0.957
H15 -0.135 -1.775 0.019
H16 0.018 2.006 -3.296

Bonds of each atom but hydrogen, with their lengths:
C2: O6 1.365, C8 1.356, C10 1.483
C4: H1 1.074, O6 1.362, C9 1.353
N5: O7 1.405, C11 1.275
O6: C2 1.365, C4 1.362
O7: N5 1.405, H13 0.959
C8: C2 1.356, H3 1.075, C9 1.434
C9: C4 1.353, C8 1.434, H16 1.075
C10: C2 1.483, C11 1.501, H14 1.093, H15 1.090
C11: N5 1.275, C10 1.501, H12 1.081

Double bond: N5=C11
Aromatic bonds: C2:O6, C2:C8, C4:O6, C4:C9, C8:C9

N5=C11 Z: O7 and C10 on the same side

SMILES: O/N=C\Cc1ccco1

Atoms in the order of the SMILES: O7, N5, C11, C10, C2, C8, C9, C4, O6